Reaction energies, computed (gas phase, 298.15 K, ±0.02 eV)

reaction: type, ΔH (eV), ΔG (eV), log10 K
C=CC=CC=CC1CC1 + [H][H] ⇌ C=CC=CCCC1CC1: hydrogenation of the C=C bond, -1.011, -0.637, 10.8